# Computed conformers of C#C/C=C/C=C\C=C\P(C)C (gas phase, atoms numbered as in the SMILES, hydrogens last, ±0.4 kJ/mol)

conformer	shape	ΔE (kJ/mol)
1	C3-C4-C5-C6 180°; C5-C6-C7-C8 -180°; C7-C8-P9-C10 -130°	0.00
2	C3-C4-C5-C6 175°; C5-C6-C7-C8 -41°; C7-C8-P9-C10 133°	12.20
3	C3-C4-C5-C6 39°; C5-C6-C7-C8 -173°; C7-C8-P9-C10 129°	14.89